**Bond lengths and angles (computed, isolated molecules, atoms numbered as in the SMILES, hydrogens last)**

N#C[C@@H]1CCCN1

bond: length (Å)
N1#C2: 1.157
C2-C3: 1.483
C3-C4: 1.535
C4-C5: 1.545
C5-C6: 1.535
C6-N7: 1.466
N7-C3: 1.455
C3-H8: 1.088
C4-H9: 1.087
C4-H10: 1.087
C5-H11: 1.087
C5-H12: 1.087
C6-H13: 1.087
C6-H14: 1.095
N7-H15: 1.011

angle: value (degrees)
N1-C2-C3: 177.4
C2-C3-C4: 110.6
C2-C3-N7: 112.4
C4-C3-N7: 102.2
C3-C4-C5: 104.1
C4-C5-C6: 104.9
C5-C6-N7: 103.1
C6-N7-C3: 105.1

CS[C@@H]1C[C@@H](C(F)F)[C@@H](C(F)(F)F)C1

bond: length (Å)
C1-S2: 1.799
S2-C3: 1.813
C3-C4: 1.547
C4-C5: 1.545
C5-C6: 1.514
C6-F7: 1.363
C6-F8: 1.361
C5-C9: 1.539
C9-C10: 1.504
C10-F11: 1.343
C10-F12: 1.338
C10-F13: 1.340
C9-C14: 1.525
C14-C3: 1.532
C1-H15: 1.088
C1-H16: 1.087
C1-H17: 1.088
C3-H18: 1.089
C4-H19: 1.089
C4-H20: 1.087
C5-H21: 1.089
C6-H22: 1.087
C9-H23: 1.092
C14-H24: 1.088
C14-H25: 1.090

angle: value (degrees)
C1-S2-C3: 100.3
S2-C3-C4: 107.7
S2-C3-C14: 112.6
C4-C3-C14: 105.4
C3-C4-C5: 107.0
C4-C5-C6: 110.9
C4-C5-C9: 103.6
C6-C5-C9: 115.3
C5-C6-F7: 111.2
C5-C6-F8: 108.6
F7-C6-F8: 106.4
C5-C9-C10: 116.6
C5-C9-C14: 104.6
C10-C9-C14: 114.6

CS[C@@H]1C[C@H](C(F)F)[C@H](C(F)(F)F)C1

bond: length (Å)
C1-S2: 1.801
S2-C3: 1.804
C3-C4: 1.543
C4-C5: 1.547
C5-C6: 1.514
C6-F7: 1.363
C6-F8: 1.361
C5-C9: 1.544
C9-C10: 1.506
C10-F11: 1.338
C10-F12: 1.344
C10-F13: 1.337
C9-C14: 1.526
C14-C3: 1.529
C1-H15: 1.087
C1-H16: 1.087
C1-H17: 1.087
C3-H18: 1.092
C4-H19: 1.087
C4-H20: 1.087
C5-H21: 1.089
C6-H22: 1.087
C9-H23: 1.092
C14-H24: 1.087
C14-H25: 1.089

angle: value (degrees)
C1-S2-C3: 102.0
S2-C3-C4: 115.7
S2-C3-C14: 115.9
C4-C3-C14: 105.5
C3-C4-C5: 106.5
C4-C5-C6: 110.7
C4-C5-C9: 103.9
C6-C5-C9: 115.1
C5-C6-F7: 111.2
C5-C6-F8: 108.5
F7-C6-F8: 106.5
C5-C9-C10: 116.6
C5-C9-C14: 104.8
C10-C9-C14: 114.7

CS[C@H]1C[C@@H](C(F)(F)F)[C@H](C(F)F)C1

bond: length (Å)
C1-S2: 1.801
S2-C3: 1.800
C3-C4: 1.525
C4-C5: 1.531
C5-C6: 1.503
C6-F7: 1.344
C6-F8: 1.336
C6-F9: 1.339
C5-C10: 1.548
C10-C11: 1.507
C11-F12: 1.358
C11-F13: 1.365
C10-C14: 1.542
C14-C3: 1.530
C1-H15: 1.087
C1-H16: 1.087
C1-H17: 1.088
C3-H18: 1.093
C4-H19: 1.092
C4-H20: 1.087
C5-H21: 1.091
C10-H22: 1.090
C11-H23: 1.089
C14-H24: 1.088
C14-H25: 1.090

angle: value (degrees)
C1-S2-C3: 99.3
S2-C3-C4: 110.7
S2-C3-C14: 115.4
C4-C3-C14: 103.0
C3-C4-C5: 102.6
C4-C5-C6: 113.4
C4-C5-C10: 105.7
C6-C5-C10: 112.4
C5-C6-F7: 111.1
C5-C6-F8: 111.7
C5-C6-F9: 112.4
F7-C6-F8: 107.3
F7-C6-F9: 106.9
F8-C6-F9: 107.2

O=S(=O)(Nc1ccc[nH]1)c1nn[nH]n1

bond: length (Å)
O1=S2: 1.419
S2=O3: 1.419
S2-N4: 1.634
N4-C5: 1.411
C5:C6: 1.373
C6:C7: 1.422
C7:C8: 1.373
C8:N9: 1.368
S2-C10: 1.767
C10:N11: 1.352
N11:N12: 1.305
N12:N13: 1.322
N13:N14: 1.319
N9:C5: 1.364
N14:C10: 1.323
N4-H15: 1.010
C6-H16: 1.076
C7-H17: 1.075
C8-H18: 1.074
N9-H19: 1.004
N13-H20: 1.007

angle: value (degrees)
O1-S2-O3: 123.0
O1-S2-N4: 107.9
O1-S2-C10: 106.5
O3-S2-N4: 106.7
O3-S2-C10: 107.9
N4-S2-C10: 103.3
S2-N4-C5: 118.4
N4-C5-C6: 131.1
N4-C5-N9: 120.0
C6-C5-N9: 108.8
C5-C6-C7: 106.5
C6-C7-C8: 107.6
C7-C8-N9: 108.0
C8-N9-C5: 109.1

FC(F)[C@@]12CCC[C@H]1COC2

bond: length (Å)
F1-C2: 1.365
C2-F3: 1.362
C2-C4: 1.520
C4-C5: 1.526
C5-C6: 1.562
C6-C7: 1.559
C7-C8: 1.517
C8-C9: 1.509
C9-O10: 1.445
O10-C11: 1.443
C8-C4: 1.530
C11-C4: 1.520
C2-H12: 1.088
C5-H13: 1.090
C5-H14: 1.088
C6-H15: 1.087
C6-H16: 1.089
C7-H17: 1.087
C7-H18: 1.088
C8-H19: 1.097
C9-H20: 1.088
C9-H21: 1.093
C11-H22: 1.093
C11-H23: 1.087

angle: value (degrees)
F1-C2-F3: 105.9
F1-C2-C4: 108.6
F3-C2-C4: 112.7
C2-C4-C5: 111.0
C2-C4-C8: 114.8
C2-C4-C11: 106.1
C5-C4-C8: 100.9
C5-C4-C11: 125.6
C8-C4-C11: 97.8
C4-C5-C6: 104.0
C5-C6-C7: 107.4
C6-C7-C8: 101.5
C7-C8-C9: 130.4
C7-C8-C4: 105.4